# Acidities of CC(=O)Cc1ccc(N)cc1 (computed, gas phase, 298.15 K, ±0.5 kcal/mol)

ion formed: atom; deprotonation enthalpy (kcal/mol)
- CC(=O)[CH-]c1ccc(N)cc1: C; 353.8
- CC(=O)Cc1ccc([NH-])cc1: N; 361.3
- [CH2-]C(=O)Cc1ccc(N)cc1: C; 365.2